**Conformers of FC(F)(F)O[C@H]1C[C@@H]2CCNC[C@@H]2C1 (computed, gas phase, atoms numbered as in the SMILES, hydrogens last, ±0.4 kJ/mol)**

conformer,shape,energy above the lowest (kJ/mol)
1,F1-C2-O5-C6 176°; C2-O5-C6-C7 153°; C7 on C8 equatorial; C14 on C13 axial,0.0
2,F1-C2-O5-C6 -56°; C2-O5-C6-C7 100°,12.4
3,F1-C2-O5-C6 -160°; C2-O5-C6-C7 -45°; C7 on C8 equatorial; C14 on C13 axial,13.6
4,F1-C2-O5-C6 42°; C2-O5-C6-C7 68°,14.3
5,F1-C2-O5-C6 -64°; C2-O5-C6-C7 153°,17.2